# Bond strengths (calculated, isolated molecules, 298.15 K, from a machine-learned potential, ±2 kJ/mol)

## CCc1cc(O)nc(C(C)=O)n1

bond: radicals formed; bond dissociation enthalpy (kJ/mol)
- C-C: methyl radical, [CH3] + [CH2]c1cc(O)nc(C(C)=O)n1; 337
- C-C: ethyl radical, [CH2]C + CC(=O)c1n[c]cc(O)n1; 423
- C-O: CCc1c[c]nc(C(C)=O)n1 + hydroxyl radical, [OH]; 488
- C-C: CCc1cc(O)n[c]n1 + acetyl radical, C[C]=O; 383
- C-C: CCc1cc(O)nc([C]=O)n1 + methyl radical, [CH3]; 363
- C-H: [CH2]Cc1cc(O)nc(C(C)=O)n1 + hydrogen atom, [H]; 427
- C-H: C[CH]c1cc(O)nc(C(C)=O)n1 + hydrogen atom, [H]; 371
- C-H: CCc1[c]c(O)nc(C(C)=O)n1 + hydrogen atom, [H]; 485
- O-H: CCc1cc([O])nc(C(C)=O)n1 + hydrogen atom, [H]; 437
- C-H: [CH2]C(=O)c1nc(O)cc(CC)n1 + hydrogen atom, [H]; 399

## CC(=O)NC(C)CCC#N

- C-C: methyl radical, [CH3] + CC(CCC#N)N[C]=O; 375
- C-N: acetyl radical, C[C]=O + CC([NH])CCC#N; 409
- C-N: CC([NH])=O + C[CH]CCC#N; 407
- C-C: CC(=O)N[CH]CCC#N + methyl radical, [CH3]; 353
- C-C: C[CH]NC(C)=O + [CH2]CC#N; 361
- C-C: [CH2]C(C)NC(C)=O + [CH2]C#N; 357
- C-C: [CH2]CC(C)NC(C)=O + [C]#N; 512
- C-H: [CH2]C(=O)NC(C)CCC#N + hydrogen atom, [H]; 421
- N-H: CC(=O)[N]C(C)CCC#N + hydrogen atom, [H]; 454
- C-H: C[C](CCC#N)NC(C)=O + hydrogen atom, [H]; 394
- C-H: [CH2]C(CCC#N)NC(C)=O + hydrogen atom, [H]; 427
- C-H: CC(=O)NC(C)[CH]CC#N + hydrogen atom, [H]; 421
- C-H: CC(=O)NC(C)C[CH]C#N + hydrogen atom, [H]; 389

## CCNS(=O)(=O)c1cccc(SC)c1

- C-C: methyl radical, [CH3] + [CH2]NS(=O)(=O)c1cccc(SC)c1; 359
- C-N: ethyl radical, [CH2]C + CSc1cccc(S([NH])(=O)=O)c1; 375
- N-S: CC[NH] + CSc1cccc([S](=O)=O)c1; 312
- C-S: CCN[S](=O)=O + CSc1c[c]ccc1; 356
- C-S: CCNS(=O)(=O)c1c[c]ccc1 + C[S]; 365
- C-S: CCNS(=O)(=O)c1cccc([S])c1 + methyl radical, [CH3]; 289
- C-H: [CH2]CNS(=O)(=O)c1cccc(SC)c1 + hydrogen atom, [H]; 428
- C-H: C[CH]NS(=O)(=O)c1cccc(SC)c1 + hydrogen atom, [H]; 395
- N-H: CC[N]S(=O)(=O)c1cccc(SC)c1 + hydrogen atom, [H]; 430
- C-H: CCNS(=O)(=O)c1[c]ccc(SC)c1 + hydrogen atom, [H]; 481
- C-H: CCNS(=O)(=O)c1c[c]cc(SC)c1 + hydrogen atom, [H]; 473
- C-H: CCNS(=O)(=O)c1cc[c]c(SC)c1 + hydrogen atom, [H]; 475
- C-H: [CH2]Sc1cccc(S(=O)(=O)NCC)c1 + hydrogen atom, [H]; 395
- C-H: CCNS(=O)(=O)c1[c]c(SC)ccc1 + hydrogen atom, [H]; 476

## O=C(O)CC=C=COc1ccccc1

- C-O: O=[C]CC=C=COc1ccccc1 + hydroxyl radical, [OH]; 457
- C-C: O=[C]O + [CH2]C=C=COc1ccccc1; 332
- C-C: [CH2]C(=O)O + [CH]=C=COc1ccccc1; 307
- C-O: [CH]=C=CCC(=O)O + phenoxy radical, [O]c1ccccc1; 226
- C-O: [O]C=C=CCC(=O)O + phenyl radical, [c]1ccccc1; 331
- O-H: [O]C(=O)CC=C=COc1ccccc1 + hydrogen atom, [H]; 460
- C-H: O=C(O)[CH]C=C=COc1ccccc1 + hydrogen atom, [H]; 350
- C-H: O=C(O)C[C]=C=COc1ccccc1 + hydrogen atom, [H]; 366
- C-H: O=C(O)CC=C=[C]Oc1ccccc1 + hydrogen atom, [H]; 399
- C-H: O=C(O)CC=C=COc1[c]cccc1 + hydrogen atom, [H]; 480
- C-H: O=C(O)CC=C=COc1c[c]ccc1 + hydrogen atom, [H]; 472
- C-H: O=C(O)CC=C=COc1cc[c]cc1 + hydrogen atom, [H]; 474

## C#CCC1CCCC1=O

- C-C: [C]#C + [CH2]C1CCCC1=O; 525
- C-C: C#C[CH2] + O=C1[CH]CCC1; 296
- C-H: [C]#CCC1CCCC1=O + hydrogen atom, [H]; 557
- C-H: C#C[CH]C1CCCC1=O + hydrogen atom, [H]; 373
- C-H: C#CC[C]1CCCC1=O + hydrogen atom, [H]; 372
- C-H: C#CCC1[CH]CCC1=O + hydrogen atom, [H]; 416
- C-H: C#CCC1C[CH]CC1=O + hydrogen atom, [H]; 412
- C-H: C#CCC1CC[CH]C1=O + hydrogen atom, [H]; 383

## NN1C=CNC=C1

- N-N: amino radical, [NH2] + C1=CNC=C[N]1; 125
- N-H: [NH]N1C=CNC=C1 + hydrogen atom, [H]; 319
- C-H: NN1[C]=CNC=C1 + hydrogen atom, [H]; 406
- C-H: NN1C=[C]NC=C1 + hydrogen atom, [H]; 418
- N-H: NN1C=C[N]C=C1 + hydrogen atom, [H]; 268

## NC(=O)CC(=O)C(O)S

- C-N: amino radical, [NH2] + O=[C]CC(=O)C(O)S; 419
- C-C: N[C]=O + [CH2]C(=O)C(O)S; 336
- C-C: [CH2]C(N)=O + O=[C]C(O)S; 350
- C-C: NC(=O)C[C]=O + O[CH]S; 327
- C-O: NC(=O)CC(=O)[CH]S + hydroxyl radical, [OH]; 328
- C-S: NC(=O)CC(=O)[CH]O + sulfanyl radical, [SH]; 227
- N-H: [NH]C(=O)CC(=O)C(O)S + hydrogen atom, [H]; 475
- C-H: NC(=O)[CH]C(=O)C(O)S + hydrogen atom, [H]; 389
- C-H: NC(=O)CC(=O)[C](O)S + hydrogen atom, [H]; 310
- O-H: NC(=O)CC(=O)C([O])S + hydrogen atom, [H]; 452
- S-H: NC(=O)CC(=O)C(O)[S] + hydrogen atom, [H]; 366

## CCNC(=O)NCc1ccccc1

- C-C: methyl radical, [CH3] + [CH2]NC(=O)NCc1ccccc1; 353
- C-N: ethyl radical, [CH2]C + [NH]C(=O)NCc1ccccc1; 378
- C-N: CC[NH] + O=[C]NCc1ccccc1; 394
- C-N: CCN[C]=O + [NH]Cc1ccccc1; 395
- C-N: CCNC([NH])=O + benzyl radical, [CH2]c1ccccc1; 327
- C-C: [CH2]NC(=O)NCC + phenyl radical, [c]1ccccc1; 403
- C-H: [CH2]CNC(=O)NCc1ccccc1 + hydrogen atom, [H]; 428
- C-H: C[CH]NC(=O)NCc1ccccc1 + hydrogen atom, [H]; 392
- N-H: CC[N]C(=O)NCc1ccccc1 + hydrogen atom, [H]; 427
- N-H: CCNC(=O)[N]Cc1ccccc1 + hydrogen atom, [H]; 426
- C-H: CCNC(=O)N[CH]c1ccccc1 + hydrogen atom, [H]; 345
- C-H: CCNC(=O)NCc1[c]cccc1 + hydrogen atom, [H]; 470
- C-H: CCNC(=O)NCc1c[c]ccc1 + hydrogen atom, [H]; 470
- C-H: CCNC(=O)NCc1cc[c]cc1 + hydrogen atom, [H]; 472